**Isomers (computed, gas phase, 298.15 K)**

**C7H13F3N2O2 (±0.03 eV)**

isomer,relative enthalpy (eV)
CN(C)CN(C)C(=O)COC(F)(F)F,0.000
CO/C(CN(C)C)=N/COC(F)(F)F,0.621
OCCN1CC[C@@H](NO)[C@@H]1C(F)(F)F,1.479

**C11H19OP (±0.01 eV)**

isomer,relative enthalpy (eV)
C=C[C@@H](OC/C=C/C(=C)C)P(C)C,0.000
C=C[C@@H](OC/C=C\C(=C)C)P(C)C,0.168

**C5H7NO3 (±0.018 eV)**

isomer,relative enthalpy (eV)
CC(=O)CC(=N)C(=O)O,0.000
NCCC(=C=O)C(=O)O,0.387
NC(=O)C(=C=O)CCO,0.518
COC(=O)C(=N)CC=O,0.785
CC(=O)OCC(N)=C=O,1.123
CCC(=C=O)C[N+](=O)[O-],3.726

**C8H16O2 (±0.02 eV)**

isomer,relative enthalpy (eV)
CC[C@@H](OC(C)=O)C(C)C,0.000
CC(=O)C[C@@H](O)C(C)(C)C,0.361
CCCC(=O)[C@@H](O)C(C)C,0.469
CC[C@@H]1CCC[C@@H](OC)O1,0.888
COCC(=O)CC(C)(C)C,1.133
C[C@@H](O)[C@H](O)CC1CCC1,1.425
C=C(C)COCOCCC,1.865
CC(C)(C)COC[C@@H]1CO1,2.175

**C19H27N2O2P (±0.015 eV)**

isomer,relative enthalpy (eV)
C#C[C@@H]1NCO[C@@H]2[C@@H]1[C@H]([P@](C)C[C@@H](O)c1ccccc1)[C@@H]2N(C)C,0.000
C#C[C@@H]1NCO[C@@H]2[C@@H]1[C@@H]([P@](C)C[C@H](O)c1ccccc1)[C@H]2N(C)C,0.022
C#C[C@@H]1NCO[C@@H]2[C@@H]1[C@@H]([P@](C)C[C@@H](O)c1ccccc1)[C@H]2N(C)C,0.135
C#C[C@@H]1NCO[C@@H]2[C@@H]1[C@@H]([P@](C)C[C@@H](O)c1ccccc1)[C@@H]2N(C)C,0.192

**C18H24N2O2 (±0.014 eV)**

isomer,relative enthalpy (eV)
CN(c1cccc2c1CC[C@@H]2/C=N/O)[C@@H]1CCC[C@@H](C=O)C1,0.000
CN(c1cccc2c1CC[C@@H]2/C=N/O)[C@@H]1CCC[C@H](C=O)C1,0.026
CN(c1cccc2c1CC[C@@H]2/C=N/O)[C@H]1CCC[C@@H](C=O)C1,0.063
CN(c1cccc2c1CC[C@@H]2/C=N/O)[C@H]1CCC[C@H](C=O)C1,0.097